Electron affinities of radicals, computed (gas phase, 298.15 K, ±0.5 kcal/mol):

| radical | anion | electron affinity (kcal/mol) |
| --- | --- | --- |
| CSC1=C[N]c2cc(C=O)ccc21 | CSc1c[n-]c2cc(C=O)ccc12 | 67.3 |
| CSC1=C[N]c2cc(CO)ccc21 | CSc1c[n-]c2cc(CO)ccc12 | 60.4 |
| CSc1c[nH]c2cc(C[O])ccc12 | CSc1c[nH]c2cc(C[O-])ccc12 | 51.1 |
| CSC1=C[N]c2cc(Cc3ccccc3)ccc21 | CSc1c[n-]c2cc(Cc3ccccc3)ccc12 | 58.2 |
| CSC1=C[N]c2cc(Cl)ccc21 | CSc1c[n-]c2cc(Cl)ccc12 | 61.8 |
| CSC1=C[N]c2cc(F)ccc21 | CSc1c[n-]c2cc(F)ccc12 | 59.5 |
| CSC1=C[N]c2cc(N)ccc21 | CSc1c[n-]c2cc(N)ccc12 | 51.9 |
| CSc1c[nH]c2cc([NH])ccc12 | CSc1c[nH]c2cc([NH-])ccc12 | 36.8 |
| CSC1=C[N]c2cc(O)ccc21 | CSc1c[n-]c2cc(O)ccc12 | 55.5 |
| CSc1c[nH]c2cc([O])ccc12 | CSc1c[nH]c2cc([O-])ccc12 | 49.9 |
| CSC1=C[N]c2cc([N+](=O)[O-])ccc21 | CSc1c[n-]c2cc([N+](=O)[O-])ccc12 | 71.3 |